## Electron affinities of radicals, computed (isolated molecules, 298.15 K, machine-learned potential, ±1.8 kJ/mol)

radical: anion | electron affinity (kJ/mol)
- C=CC1C[N]C(CC)C1: C=CC1C[N-]C(CC)C1 | 97
- CC(C[NH])[N+](=O)[O-]: CC(C[NH-])[N+](=O)[O-] | 153
- [O]C(O)CF: [O-]C(O)CF | 264